Electron affinities of radicals, calculated (isolated molecules, 298.15 K, ±0.6 kcal/mol)

radical	anion	electron affinity (kcal/mol)
CC(=O)NCC(=O)Nc1cccc(C[NH])c1	CC(=O)NCC(=O)Nc1cccc(C[NH-])c1	29.1
CC(=O)N[CH]C(=O)Nc1cccc(C)c1	CC(=O)N[CH-]C(=O)Nc1cccc(C)c1	41.4
CC(=O)N[CH]C(=O)Nc1cccc(C(C)C)c1	CC(=O)N[CH-]C(=O)Nc1cccc(C(C)C)c1	41.8
CC(=O)N[CH]C(=O)Nc1cccc(N)c1	CC(=O)N[CH-]C(=O)Nc1cccc(N)c1	41.9
CC(=O)N[CH]C(=O)Nc1cccc(CN)c1	CC(=O)N[CH-]C(=O)Nc1cccc(CN)c1	42.8
[CH2]C(=O)Nc1cccc(NC(=O)CNC(C)=O)c1	[CH2-]C(=O)Nc1cccc(NC(=O)CNC(C)=O)c1	43.2
CC(=O)NCC(=O)Nc1cccc([NH])c1	CC(=O)NCC(=O)Nc1cccc([NH-])c1	44.4
CC(=O)N[CH]C(=O)Nc1cccc(NC(C)=O)c1	CC(=O)N[CH-]C(=O)Nc1cccc(NC(C)=O)c1	45.3
[CH2]C(=O)Nc1cccc(NC(=O)CC=O)c1	[CH2-]C(=O)Nc1cccc(NC(=O)CC=O)c1	45.6
CC(=O)N[CH]C(=O)Nc1cccc(Br)c1	CC(=O)N[CH-]C(=O)Nc1cccc(Br)c1	46.1
CC(=O)N[CH]C(=O)Nc1cccc(C(C)=O)c1	CC(=O)N[CH-]C(=O)Nc1cccc(C(C)=O)c1	46.7
CC(=O)Nc1cccc(NC(=O)[CH]C(C)(C)C)c1	CC(=O)Nc1cccc(NC(=O)[CH-]C(C)(C)C)c1	47.3
CC(=O)N[CH]C(=O)Nc1cccc(C(N)=O)c1	CC(=O)N[CH-]C(=O)Nc1cccc(C(N)=O)c1	47.3
CC(=O)N[CH]C(=O)Nc1cccc(S(C)(=O)=O)c1	CC(=O)N[CH-]C(=O)Nc1cccc(S(C)(=O)=O)c1	48.0
[CH2]C(=O)Nc1cccc(NC(=O)CC(C)(C)C)c1	[CH2-]C(=O)Nc1cccc(NC(=O)CC(C)(C)C)c1	48.3
[CH2]C(=O)Nc1cccc(NC(=O)CC(F)(F)F)c1	[CH2-]C(=O)Nc1cccc(NC(=O)CC(F)(F)F)c1	51.1
[CH2]C(=O)c1cccc(NC(=O)CNC(C)=O)c1	[CH2-]C(=O)c1cccc(NC(=O)CNC(C)=O)c1	51.6
[CH2]C(=O)NCC(=O)Nc1cccc(N)c1	[CH2-]C(=O)NCC(=O)Nc1cccc(N)c1	52.3
[CH2]C(=O)NCC(=O)Nc1cccc(C)c1	[CH2-]C(=O)NCC(=O)Nc1cccc(C)c1	52.8
[CH2]C(=O)NCC(=O)Nc1cccc(C(C)C)c1	[CH2-]C(=O)NCC(=O)Nc1cccc(C(C)C)c1	53.0
[CH2]S(=O)(=O)c1cccc(NC(=O)CNC(C)=O)c1	[CH2-]S(=O)(=O)c1cccc(NC(=O)CNC(C)=O)c1	54.9
[CH2]C(=O)NCC(=O)Nc1cccc(CN)c1	[CH2-]C(=O)NCC(=O)Nc1cccc(CN)c1	55.3
[CH2]C(=O)NCC(=O)Nc1cccc(NC(C)=O)c1	[CH2-]C(=O)NCC(=O)Nc1cccc(NC(C)=O)c1	56.5
[CH2]C(=O)NCC(=O)Nc1cccc(C(C)=O)c1	[CH2-]C(=O)NCC(=O)Nc1cccc(C(C)=O)c1	57.4
[CH2]C(=O)NCC(=O)Nc1cccc(Br)c1	[CH2-]C(=O)NCC(=O)Nc1cccc(Br)c1	57.7
[CH2]C(=O)NCC(=O)Nc1cccc(C(N)=O)c1	[CH2-]C(=O)NCC(=O)Nc1cccc(C(N)=O)c1	58.6
[CH2]C(=O)NCC(=O)Nc1cccc(S(C)(=O)=O)c1	[CH2-]C(=O)NCC(=O)Nc1cccc(S(C)(=O)=O)c1	58.7
CC(=O)[N]c1cccc(NC(=O)CC(C)(C)C)c1	CC(=O)[N-]c1cccc(NC(=O)CC(C)(C)C)c1	66.2
CC(=O)[N]c1cccc(NC(=O)CNC(C)=O)c1	CC(=O)[N-]c1cccc(NC(=O)CNC(C)=O)c1	67.6
CC(=O)Nc1cccc(NC(=O)[CH]C(F)(F)F)c1	CC(=O)Nc1cccc(NC(=O)[CH-]C(F)(F)F)c1	68.5
CC(=O)[N]c1cccc(NC(=O)CC=O)c1	CC(=O)[N-]c1cccc(NC(=O)CC=O)c1	68.5
CC(=O)[N]c1cccc(NC(=O)CC(F)(F)F)c1	CC(=O)[N-]c1cccc(NC(=O)CC(F)(F)F)c1	68.6
CC(=O)NCC(=O)[N]c1cccc(N)c1	CC(=O)NCC(=O)[N-]c1cccc(N)c1	71.0
CC(=O)NCC(=O)[N]c1cccc(C)c1	CC(=O)NCC(=O)[N-]c1cccc(C)c1	71.3
CC(=O)Nc1cccc([N]C(=O)CC(C)(C)C)c1	CC(=O)Nc1cccc([N-]C(=O)CC(C)(C)C)c1	71.4
CC(=O)NCC(=O)[N]c1cccc(CN)c1	CC(=O)NCC(=O)[N-]c1cccc(CN)c1	73.7
CC(=O)NCC(=O)[N]c1cccc(C(C)C)c1	CC(=O)NCC(=O)[N-]c1cccc(C(C)C)c1	74.0
CC(=O)NCC(=O)Nc1cccc(C([NH])=O)c1	CC(=O)NCC(=O)Nc1cccc(C([NH-])=O)c1	74.9
CC(=O)Nc1cccc([N]C(=O)CC=O)c1	CC(=O)Nc1cccc([N-]C(=O)CC=O)c1	75.7
CC(=O)NCC(=O)[N]c1cccc(NC(C)=O)c1	CC(=O)NCC(=O)[N-]c1cccc(NC(C)=O)c1	76.4
CC(=O)Nc1cccc([N]C(=O)CC(F)(F)F)c1	CC(=O)Nc1cccc([N-]C(=O)CC(F)(F)F)c1	76.6
CC(=O)[N]CC(=O)Nc1cccc(N)c1	CC(=O)[N-]CC(=O)Nc1cccc(N)c1	79.4
CC(=O)NCC(=O)[N]c1cccc(C(N)=O)c1	CC(=O)NCC(=O)[N-]c1cccc(C(N)=O)c1	79.7
CC(=O)[N]CC(=O)Nc1cccc(C)c1	CC(=O)[N-]CC(=O)Nc1cccc(C)c1	80.0
CC(=O)[N]CC(=O)Nc1cccc(C(C)C)c1	CC(=O)[N-]CC(=O)Nc1cccc(C(C)C)c1	80.3
CC(=O)NCC(=O)[N]c1cccc(Br)c1	CC(=O)NCC(=O)[N-]c1cccc(Br)c1	80.9
CC(=O)NCC(=O)[N]c1cccc(C(C)=O)c1	CC(=O)NCC(=O)[N-]c1cccc(C(C)=O)c1	81.1
CC(=O)[N]CC(=O)Nc1cccc(CN)c1	CC(=O)[N-]CC(=O)Nc1cccc(CN)c1	81.8
CC(=O)[N]CC(=O)Nc1cccc(NC(C)=O)c1	CC(=O)[N-]CC(=O)Nc1cccc(NC(C)=O)c1	82.7
CC(=O)NCC(=O)[N]c1cccc(S(C)(=O)=O)c1	CC(=O)NCC(=O)[N-]c1cccc(S(C)(=O)=O)c1	83.2
CC(=O)[N]CC(=O)Nc1cccc(Br)c1	CC(=O)[N-]CC(=O)Nc1cccc(Br)c1	83.9
CC(=O)[N]CC(=O)Nc1cccc(C(C)=O)c1	CC(=O)[N-]CC(=O)Nc1cccc(C(C)=O)c1	84.9
CC(=O)[N]CC(=O)Nc1cccc(C(N)=O)c1	CC(=O)[N-]CC(=O)Nc1cccc(C(N)=O)c1	85.0
CC(=O)[N]CC(=O)Nc1cccc(S(C)(=O)=O)c1	CC(=O)[N-]CC(=O)Nc1cccc(S(C)(=O)=O)c1	87.0